# Bond strengths (computed, isolated molecules, 298.15 K, some bonds left out, from a machine-learned potential, ±1.8 kJ/mol)

## CC(O)=CBr

bond	radicals formed	bond dissociation enthalpy (kJ/mol)
O-H	CC([O])=CBr + [H]	352
C-Br	[CH]=C(C)O + [Br]	353
C-H	[CH2]C(O)=CBr + [H]	377
C-C	[CH3] + O[C]=CBr	441
C-O	C[C]=CBr + [OH]	457
C-H	CC(O)=[C]Br + [H]	476

## CC(O)=CC#N

bond	radicals formed	bond dissociation enthalpy (kJ/mol)
C-H	[CH2]C(O)=CC#N + [H]	376
C-C	[CH3] + N#CC=[C]O	453
C-H	CC(O)=[C]C#N + [H]	465
C-O	C[C]=CC#N + [OH]	479
C-C	[CH]=C(C)O + [C]#N	580

## CC(O)=CC(N)=O

bond	radicals formed	bond dissociation enthalpy (kJ/mol)
C-H	[CH2]C(O)=CC(N)=O + [H]	383
C-N	CC(O)=C[C]=O + [NH2]	427
N-H	CC(O)=CC([NH])=O + [H]	469
C-C	[CH]=C(C)O + N[C]=O	470
C-H	CC(O)=[C]C(N)=O + [H]	485
C-O	C[C]=CC(N)=O + [OH]	502

## CC(O)=CC1CCC1

bond	radicals formed	bond dissociation enthalpy (kJ/mol)
O-H	CC([O])=CC1CCC1 + [H]	336
C-H	CC(O)=C[C]1CCC1 + [H]	350
C-H	[CH2]C(O)=CC1CCC1 + [H]	368
C-H	CC(O)=CC1C[CH]C1 + [H]	419
C-H	CC(O)=CC1[CH]CC1 + [H]	422
C-C	[CH3] + O[C]=CC1CCC1	427
C-C	[CH]=C(C)O + [CH]1CCC1	430
C-O	C[C]=CC1CCC1 + [OH]	454
C-H	CC(O)=[C]C1CCC1 + [H]	459

## CC(O)=CCCl

bond	radicals formed	bond dissociation enthalpy (kJ/mol)
C-Cl	[CH2]C=C(C)O + [Cl]	289
C-H	CC(O)=C[CH]Cl + [H]	350
O-H	CC([O])=CCCl + [H]	350
C-H	[CH2]C(O)=CCCl + [H]	374
C-C	[CH]=C(C)O + [CH2]Cl	426
C-C	[CH3] + O[C]=CCCl	436
C-O	C[C]=CCCl + [OH]	462
C-H	CC(O)=[C]CCl + [H]	469

## CC(O)=CCO

bond	radicals formed	bond dissociation enthalpy (kJ/mol)
C-O	[CH2]C=C(C)O + [OH]	337
C-H	CC(O)=C[CH]O + [H]	341
O-H	CC([O])=CCO + [H]	352
C-H	[CH2]C(O)=CCO + [H]	375
C-C	[CH]=C(C)O + [CH2]O	426
O-H	CC(O)=CC[O] + [H]	434
C-C	[CH3] + O[C]=CCO	438
C-O	C[C]=CCO + [OH]	468
C-H	CC(O)=[C]CO + [H]	475

## CC(O)=CF

bond	radicals formed	bond dissociation enthalpy (kJ/mol)
C-H	[CH2]C(O)=CF + [H]	375
C-C	[CH3] + O[C]=CF	448
C-O	C[C]=CF + [OH]	464
C-H	CC(O)=[C]F + [H]	492
C-F	[CH]=C(C)O + [F]	519

## CC(O)=CN

bond	radicals formed	bond dissociation enthalpy (kJ/mol)
O-H	CC([O])=CN + [H]	294
N-H	CC(O)=C[NH] + [H]	326
C-H	[CH2]C(O)=CN + [H]	361
C-N	[CH]=C(C)O + [NH2]	431
C-C	[CH3] + NC=[C]O	442
C-H	CC(O)=[C]N + [H]	451
C-O	C[C]=CN + [OH]	466